## Calculated enthalpies of homolysis of CN=C(C)OC (isolated molecules, 298.15 K, ±0.4 kcal/mol)

| bond | radicals formed | enthalpy of homolysis (kcal/mol) |
| --- | --- | --- |
| C-H | [CH2]OC(C)=NC + hydrogen atom, [H] | 98.9 |
| C-O | C[C]=NC + methoxy radical, C[O] | 95.4 |
| C-H | [CH2]C(=NC)OC + hydrogen atom, [H] | 95.4 |
| C-C | CN=[C]OC + methyl radical, [CH3] | 94.4 |
| C-H | [CH2]N=C(C)OC + hydrogen atom, [H] | 89.1 |
| C-N | methyl radical, [CH3] + COC(C)=[N] | 78.7 |
| C-O | CN=C(C)[O] + methyl radical, [CH3] | 71.4 |